Conformers (calculated, gas phase, atoms numbered as in the SMILES, hydrogens last, ±0.004 eV)

CC(C)(C)c1ccc2c(B(O)O)cccc2c1

| conformer | shape | energy above the lowest (eV) |
| --- | --- | --- |
| 1 | C1-C2-C5-C6 -60°; C8-C9-B10-O11 150°; C9-B10-O11-H29 -7°; C9-B10-O12-H30 -179° | 0.000 |
| 2 | C1-C2-C5-C6 1°; C8-C9-B10-O11 -149°; C9-B10-O11-H29 6°; C9-B10-O12-H30 179° | 0.040 |
| 3 | C1-C2-C5-C6 -60°; C8-C9-B10-O11 -173°; C9-B10-O11-H29 -179°; C9-B10-O12-H30 180° | 0.114 |
| 4 | C1-C2-C5-C6 2°; C8-C9-B10-O11 12°; C9-B10-O11-H29 179°; C9-B10-O12-H30 -178° | 0.154 |

CC(C)(C)c1ccc2c(/N=N/c3ccccc3)ncnc2c1

| conformer | shape | energy above the lowest (eV) |
| --- | --- | --- |
| 1 | C1-C2-C5-C6 -179°; C8-C9-N10-N11 -137°; N10-N11-C12-C13 -172° | 0.000 |
| 2 | C1-C2-C5-C6 -180°; C8-C9-N10-N11 -59°; N10-N11-C12-C13 -177° | 0.021 |
| 3 | C1-C2-C5-C6 179°; C8-C9-N10-N11 56°; N10-N11-C12-C13 173° | 0.021 |
| 4 | C1-C2-C5-C6 0°; C8-C9-N10-N11 -135°; N10-N11-C12-C13 -171° | 0.037 |

CC(C)(C)c1ccc2c(c1)[C@]1([C@@H](O)OC(F)(F)F)CCOC[C@H]1N2

| conformer | shape | energy above the lowest (eV) |
| --- | --- | --- |
| 1 | C1-C2-C5-C6 -119°; C9-C11-C12-O13 -56°; C11-C12-O13-H38 52°; C11-C12-O14-C15 158°; C12-O14-C15-F16 -56°; C9 on C11 equatorial; C12 on C11 axial; N24 on C23 equatorial | 0.000 |
| 2 | C1-C2-C5-C6 0°; C9-C11-C12-O13 -58°; C11-C12-O13-H38 54°; C11-C12-O14-C15 158°; C12-O14-C15-F16 64° | 0.039 |
| 3 | C1-C2-C5-C6 -3°; C9-C11-C12-O13 -62°; C11-C12-O13-H38 -170°; C11-C12-O14-C15 156°; C12-O14-C15-F16 53° | 0.102 |
| 4 | C1-C2-C5-C6 -61°; C9-C11-C12-O13 170°; C11-C12-O13-H38 -176°; C11-C12-O14-C15 145°; C12-O14-C15-F16 54°; C9 on C11 equatorial; C12 on C11 axial; N24 on C23 equatorial | 0.109 |
| 5 | C1-C2-C5-C6 -179°; C9-C11-C12-O13 -59°; C11-C12-O13-H38 -158°; C11-C12-O14-C15 -177°; C12-O14-C15-F16 -36° | 0.159 |

CC(C)(C)c1ccc2c(n1)c([Si](C)(C)[C@H](F)Cl)nn2CCO

| conformer | shape | energy above the lowest (eV) |
| --- | --- | --- |
| 1 | C1-C2-C5-C6 0°; C9-C11-Si12-C13 -171°; C11-Si12-C15-F16 -62°; N18-N19-C20-C21 -39°; N19-C20-C21-O22 72°; hydrogen bond O22-H···N18 2.06 Å | 0.000 |
| 2 | C1-C2-C5-C6 -2°; C9-C11-Si12-C13 -38°; C11-Si12-C15-F16 -62°; N18-N19-C20-C21 -41°; N19-C20-C21-O22 71°; hydrogen bond O22-H···N18 2.05 Å | 0.043 |
| 3 | C1-C2-C5-C6 0°; C9-C11-Si12-C13 -28°; C11-Si12-C15-F16 -60°; N18-N19-C20-C21 -39°; N19-C20-C21-O22 71°; hydrogen bond O22-H···N18 2.05 Å | 0.047 |
| 4 | C1-C2-C5-C6 -120°; C9-C11-Si12-C13 -36°; C11-Si12-C15-F16 -170°; N18-N19-C20-C21 -86°; N19-C20-C21-O22 -68° | 0.095 |

CC(C)(C)c1ccc2cc([Si](C)(C)C)ncc2c1

| conformer | shape | energy above the lowest (eV) |
| --- | --- | --- |
| 1 | C1-C2-C5-C6 -61°; C9-C10-Si11-C12 -1° | 0.000 |
| 2 | C1-C2-C5-C6 -1°; C9-C10-Si11-C12 -67° | 0.098 |

CC(C)(C)c1ccc2ncccc2c1

| conformer | shape | energy above the lowest (eV) |
| --- | --- | --- |
| 1 | C1-C2-C5-C6 180° | 0.000 |
| 2 | C1-C2-C5-C6 0° | 0.041 |